Geometry and vibrations (computed, gas phase, Å, at the energy minimum):

C=C[C@@H](Br)O/C=C\Cc1ccccc1, C12H13BrO:

27
C=C[C@@H](Br)O/C=C\Cc1ccccc1
H -2.165 -1.433 2.398
C 1.104 -0.942 -0.890
O 0.175 1.783 -0.874
C -0.157 0.957 -1.922
C -0.679 -1.167 0.878
C 0.151 3.924 0.124
Br 1.579 3.724 -2.314
C -1.405 -1.912 1.797
C 0.548 -3.131 0.249
H -0.117 -0.924 -2.757
H 0.318 4.012 2.210
C 0.239 -0.311 -1.941
H 0.091 4.995 -0.014
C 0.278 3.384 1.333
H -1.726 -3.857 2.656
H -0.791 3.371 -1.733
C -0.183 -3.883 1.165
H 0.349 2.315 1.467
H -0.778 1.403 -2.689
H 0.013 -4.941 1.269
H 1.847 -1.578 -1.370
C 0.083 3.130 -1.129
C -1.159 -3.275 1.943
C 0.310 -1.768 0.096
H 1.641 -0.158 -0.356
H -0.879 -0.110 0.757
H 1.311 -3.608 -0.353

Vibrational wavenumbers, cm⁻¹: 13, 19, 23, 52, 99, 106, 142, 218, 240, 260, 294, 334, 410, 412, 450, 489, 524, 577, 614, 628, 673, 711, 735, 752, 760, 837, 860, 924, 929, 937, 958, 977, 988, 997, 1005, 1014, 1018, 1050, 1058, 1100, 1128, 1162, 1172, 1200, 1221, 1226, 1248, 1280, 1318, 1321, 1341, 1366, 1389, 1432, 1453, 1486, 1491, 1532, 1633, 1653, 1690, 1725, 3052, 3075, 3101, 3165, 3170, 3172, 3173, 3186, 3194, 3196, 3199, 3207, 3261
Zero-point energy: 137.0 kcal/mol
Entropy at 298.15 K (vibrations below 60 cm^-1 counted as 60): 502.2 J/(mol K)
Rotational constants (GHz): 1.241, 0.205, 0.184

C=C[C@@H](Br)O/C=C/F, C5H6BrFO:

14
C=C[C@@H](Br)O/C=C/F
H 1.552 3.208 -0.622
C -0.374 0.339 -0.393
F -1.048 -3.287 1.529
Br -0.898 -0.504 -2.125
C 1.282 2.192 -0.380
O 0.622 -0.376 0.232
C -0.892 -2.159 0.814
H -1.761 -1.887 0.239
H -0.653 2.336 -1.203
H 1.099 -1.934 1.444
C 0.078 1.722 -0.697
C 0.281 -1.537 0.866
H 2.012 1.573 0.118
H -1.302 0.315 0.178

Vibrational wavenumbers, cm⁻¹: 69, 100, 129, 158, 228, 256, 292, 372, 402, 524, 566, 695, 739, 790, 916, 957, 960, 1009, 1013, 1138, 1174, 1196, 1251, 1320, 1338, 1339, 1398, 1453, 1690, 1728, 3081, 3169, 3196, 3239, 3251, 3266
Zero-point energy: 63.5 kcal/mol
Entropy at 298.15 K (vibrations below 60 cm^-1 counted as 60): 395.8 J/(mol K)
Rotational constants (GHz): 1.699, 0.935, 0.634

C=C[C@@H](Br)O/C=C\N, C5H8BrNO:

16
C=C[C@@H](Br)O/C=C\N
H -1.462 -1.395 -1.167
Br 2.034 -0.061 -1.355
H 0.785 -2.915 1.940
C 0.327 2.122 -0.766
H -0.005 3.766 0.490
H -0.619 2.131 1.113
H 0.826 2.690 -1.539
C -0.125 2.704 0.342
C 0.191 0.669 -1.041
C -0.512 -2.271 0.532
H -0.292 0.459 -1.994
H 0.772 -1.263 1.708
O -0.411 0.011 0.000
C -0.837 -1.276 -0.294
N 0.229 -2.113 1.695
H -0.901 -3.258 0.336

Vibrational wavenumbers, cm⁻¹: 21, 70, 103, 140, 238, 263, 295, 315, 382, 520, 550, 588, 680, 717, 728, 740, 905, 958, 982, 997, 1014, 1072, 1119, 1154, 1213, 1241, 1316, 1322, 1385, 1428, 1453, 1652, 1688, 1746, 3078, 3165, 3195, 3200, 3223, 3262, 3558, 3668
Zero-point energy: 79.1 kcal/mol
Entropy at 298.15 K (vibrations below 60 cm^-1 counted as 60): 406.6 J/(mol K)
Rotational constants (GHz): 1.550, 1.069, 0.733

C=C[C@@H](C#CC)O/C=C/CCO, C10H14O2:

26
C=C[C@@H](C#CC)O/C=C/CCO
H -2.460 2.161 0.598
C -0.654 3.248 0.213
C 1.741 -0.565 0.961
H -0.648 -4.605 -0.211
H -1.761 -0.147 0.504
O 0.165 2.466 1.065
C 2.751 0.216 1.669
H -1.013 1.402 -2.033
H 2.462 1.265 1.700
H 0.257 1.599 0.652
C -0.177 -1.927 -0.316
H 2.857 -0.140 2.692
C 0.033 -4.305 -0.996
C 0.896 -1.204 0.383
H -0.962 4.115 0.794
H 3.717 0.134 1.174
H 0.443 -5.082 -1.624
O -0.904 -1.035 -1.172
H -0.081 3.604 -0.650
C -1.427 1.264 -1.041
H -2.498 3.119 -0.883
C 0.356 -3.028 -1.176
C -1.392 0.049 -0.499
H 1.037 -2.723 -1.961
C -1.874 2.466 -0.270
H -0.866 -2.346 0.426

Vibrational wavenumbers, cm⁻¹: 29, 55, 63, 73, 84, 96, 127, 138, 187, 231, 269, 303, 317, 360, 377, 436, 453, 472, 515, 552, 563, 690, 819, 840, 876, 919, 951, 955, 957, 994, 1010, 1030, 1060, 1064, 1093, 1140, 1149, 1171, 1205, 1218, 1239, 1290, 1309, 1324, 1336, 1354, 1375, 1379, 1420, 1435, 1466, 1484, 1493, 1493, 1522, 1700, 1727, 2307, 3004, 3011, 3043, 3048, 3094, 3102, 3126, 3128, 3128, 3149, 3169, 3183, 3244, 3744
Zero-point energy: 136.8 kcal/mol
Entropy at 298.15 K (vibrations below 60 cm^-1 counted as 60): 502.9 J/(mol K)
Rotational constants (GHz): 1.248, 0.553, 0.398